**Calculated vibrations (isolated molecules, harmonic)**

**O=C(O)[C@H]1C=C1c1ccc(Cl)cc1, C10H7ClO2**

Frequencies (harmonic, cm-1): 38, 42, 45, 96, 147, 243, 247, 298, 311, 410, 414, 425, 510, 528, 555, 622, 640, 666, 695, 734, 748, 813, 840, 848, 897, 924, 969, 984, 996, 1035, 1054, 1118, 1118, 1140, 1162, 1192, 1233, 1304, 1311, 1325, 1415, 1431, 1524, 1612, 1640, 1809, 1842, 3132, 3192, 3195, 3216, 3217, 3307, 3773
Zero-point energy: 3.904 eV
Entropy at 298.15 K (vibrations below 60 cm^-1 counted as 60): 451.2 J/(mol K)
Rotational constants (GHz): 1.929, 0.295, 0.272

**O=C(O)CC1=C[C@H]1[C@H]1CO1, C7H8O3**

Frequencies (harmonic, cm-1): 67, 89, 103, 148, 158, 262, 336, 360, 438, 503, 568, 622, 696, 715, 757, 802, 821, 831, 897, 941, 954, 991, 1027, 1057, 1068, 1115, 1158, 1172, 1187, 1220, 1287, 1290, 1310, 1388, 1390, 1439, 1463, 1533, 1827, 1839, 3032, 3098, 3122, 3136, 3158, 3218, 3291, 3528
Zero-point energy: 3.807 eV
Entropy at 298.15 K (vibrations below 60 cm^-1 counted as 60): 400.7 J/(mol K)
Rotational constants (GHz): 2.314, 1.024, 0.820

**O=C(O)CC1=C[C@H]1Cc1ccccc1, C12H12O2**

Frequencies (harmonic, cm-1): 18, 32, 33, 54, 89, 116, 161, 271, 316, 326, 377, 383, 412, 467, 505, 528, 595, 627, 629, 650, 713, 733, 758, 796, 838, 860, 875, 895, 933, 957, 986, 992, 1004, 1018, 1021, 1033, 1050, 1075, 1102, 1153, 1170, 1186, 1197, 1221, 1231, 1236, 1316, 1322, 1332, 1360, 1399, 1419, 1447, 1486, 1489, 1532, 1631, 1653, 1822, 1840, 3032, 3049, 3053, 3083, 3085, 3162, 3169, 3184, 3193, 3206, 3288, 3772
Zero-point energy: 5.700 eV
Entropy at 298.15 K (vibrations below 60 cm^-1 counted as 60): 481.0 J/(mol K)
Rotational constants (GHz): 1.268, 0.352, 0.296

**O=C(O)CC1=C[C@H]1c1ccc(F)cc1, C11H9FO2**

Frequencies (harmonic, cm-1): 28, 30, 31, 80, 122, 154, 192, 295, 305, 365, 391, 424, 424, 468, 512, 543, 573, 633, 645, 653, 724, 736, 775, 800, 832, 854, 858, 884, 954, 961, 979, 988, 1021, 1032, 1060, 1108, 1132, 1170, 1177, 1227, 1247, 1266, 1300, 1316, 1321, 1380, 1419, 1448, 1453, 1550, 1642, 1659, 1825, 1849, 3048, 3080, 3085, 3177, 3180, 3213, 3214, 3289, 3771
Zero-point energy: 4.703 eV
Entropy at 298.15 K (vibrations below 60 cm^-1 counted as 60): 469.2 J/(mol K)
Rotational constants (GHz): 1.708, 0.279, 0.263

**O=C(O)C[C@H]1C=C1Cl, C5H5ClO2**

Frequencies (harmonic, cm-1): 32, 56, 89, 189, 304, 350, 462, 485, 533, 568, 656, 662, 727, 827, 897, 955, 986, 1053, 1078, 1158, 1221, 1250, 1306, 1392, 1433, 1458, 1771, 1818, 3050, 3091, 3107, 3305, 3771
Zero-point energy: 2.482 eV
Entropy at 298.15 K (vibrations below 60 cm^-1 counted as 60): 383.5 J/(mol K)
Rotational constants (GHz): 5.420, 0.699, 0.643

**O=C(O)C[C@H]1C=C1c1ccc(Cl)cc1, C11H9ClO2**

Frequencies (harmonic, cm-1): 29, 48, 64, 73, 107, 137, 198, 256, 300, 333, 379, 405, 420, 476, 488, 517, 550, 575, 640, 641, 666, 698, 743, 753, 841, 861, 886, 908, 926, 973, 1001, 1018, 1036, 1057, 1070, 1117, 1121, 1161, 1186, 1197, 1223, 1264, 1303, 1305, 1328, 1392, 1425, 1432, 1458, 1524, 1610, 1639, 1803, 1810, 3045, 3081, 3095, 3190, 3198, 3214, 3215, 3281, 3771
Zero-point energy: 4.678 eV
Entropy at 298.15 K (vibrations below 60 cm^-1 counted as 60): 477.7 J/(mol K)
Rotational constants (GHz): 1.239, 0.278, 0.236